Heats of reaction (calculated, isolated molecules, 298.15 K, ±0.7 kcal/mol):

reaction	type	heat of reaction (kcal/mol)
C=CCNS(=O)(=O)CCN + 1,3-butadiene (C=CC=C) -> NCCS(=O)(=O)NCC1CC=CCC1	Diels-Alder reaction with 1,3-butadiene	-40.2
C=CCNS(=O)(=O)CCN + hydrogen bromide (Br) -> CC(Br)CNS(=O)(=O)CCN	addition of hydrogen bromide to the C=C bond	-21.5
C=CCNS(=O)(=O)CCN + hydrogen ([H][H]) -> CCCNS(=O)(=O)CCN	hydrogenation of the C=C bond	-30.6
C=CCNS(=O)(=O)CCN + hydrogen chloride (Cl) -> CC(Cl)CNS(=O)(=O)CCN	addition of hydrogen chloride to the C=C bond	-19.7
C=CCNS(=O)(=O)CCN + water (O) -> CC(O)CNS(=O)(=O)CCN	addition of water to the C=C bond	-15.0
C=CCNS(=O)(=O)CCN + bromine (BrBr) -> NCCS(=O)(=O)NCC(Br)CBr	addition of bromine to the C=C bond	-29.7
C=CCNS(=O)(=O)CCN + chlorine (ClCl) -> C=CC(Cl)NS(=O)(=O)CCN + hydrogen chloride (Cl)	chlorination of a saturated carbon	-31.9
C=CCNS(=O)(=O)CCN + chlorine (ClCl) -> C=CCNS(=O)(=O)C(Cl)CN + hydrogen chloride (Cl)	chlorination of a saturated carbon	-27.6
C=CCNS(=O)(=O)CCO + methane (C) -> C=CCNS(C)(=O)=O + ethanol (CCO)	exchange of groups with methane	4.3
C=CCNS(=O)(=O)CCO + hydrogen ([H][H]) -> CCCNS(=O)(=O)CCO	hydrogenation of the C=C bond	-31.5
C=CCNS(=O)(=O)CCO + hydrogen bromide (Br) -> O=S(=O)(CCO)NCCCBr	addition of hydrogen bromide to the C=C bond	-18.0
C=CCNS(=O)(=O)CCO -> C=CCNS(=O)(=O)CC=O + hydrogen ([H][H])	loss of hydrogen from the alcohol	20.3
C=CCNS(=O)(=O)CCO + chlorine (ClCl) -> C=CC(Cl)NS(=O)(=O)CCO + hydrogen chloride (Cl)	chlorination of a saturated carbon	-32.2
C=CCNS(=O)(=O)CCO + water (O) -> CC(O)CNS(=O)(=O)CCO	addition of water to the C=C bond	-14.4
C=CCNS(=O)(=O)CCO + hydrogen chloride (Cl) -> CC(Cl)CNS(=O)(=O)CCO	addition of hydrogen chloride to the C=C bond	-18.8
C=CCNS(=O)(=O)CCO + 1,3-butadiene (C=CC=C) -> O=S(=O)(CCO)NCC1CC=CCC1	Diels-Alder reaction with 1,3-butadiene	-41.1
C=CCNS(=O)(=O)CCc1ccccc1 + methane (C) -> C=CCNS(=O)(=O)CC + toluene (Cc1ccccc1)	exchange of groups with methane	4.9
C=CCNS(=O)(=O)CCc1ccccc1 + hydrogen ([H][H]) -> CCCNS(=O)(=O)CCc1ccccc1	hydrogenation of the C=C bond	-31.0
C=CCNS(=O)(=O)CCc1ccccc1 + 1,3-butadiene (C=CC=C) -> O=S(=O)(CCc1ccccc1)NCC1CC=CCC1	Diels-Alder reaction with 1,3-butadiene	-38.9
C=CCNS(=O)(=O)CCc1ccccc1 + water (O) -> CC(O)CNS(=O)(=O)CCc1ccccc1	addition of water to the C=C bond	-11.9
C=CCNS(=O)(=O)CCc1ccccc1 + water (O) -> O=S(=O)(CCc1ccccc1)NCCCO	addition of water to the C=C bond	-9.6
C=CCNS(=O)(=O)CCc1ccccc1 + hydrogen chloride (Cl) -> CC(Cl)CNS(=O)(=O)CCc1ccccc1	addition of hydrogen chloride to the C=C bond	-18.7
C=CCNS(=O)(=O)CCc1ccccc1 + chlorine (ClCl) -> C=CCNS(=O)(=O)CCc1ccc(Cl)cc1 + hydrogen chloride (Cl)	chlorination of the aromatic ring	-27.7
C=CCNS(=O)(=O)CCc1ccccc1 + hydrogen bromide (Br) -> CC(Br)CNS(=O)(=O)CCc1ccccc1	addition of hydrogen bromide to the C=C bond	-18.8
C=CCNS(=O)(=O)CCl + methane (C) -> propene (C=CC) + CNS(=O)(=O)CCl	exchange of groups with methane	3.8
C=CCNS(=O)(=O)CCl + water (O) -> C=CCNS(=O)(=O)CO + hydrogen chloride (Cl)	exchange of chlorine for hydroxyl	1.9
C=CCNS(=O)(=O)CCl + 1,3-butadiene (C=CC=C) -> O=S(=O)(CCl)NCC1CC=CCC1	Diels-Alder reaction with 1,3-butadiene	-40.5
C=CCNS(=O)(=O)CCl + hydrogen bromide (Br) -> CC(Br)CNS(=O)(=O)CCl	addition of hydrogen bromide to the C=C bond	-20.5
C=CCNS(=O)(=O)CCl + hydrogen ([H][H]) -> CCCNS(=O)(=O)CCl	hydrogenation of the C=C bond	-30.8
C=CCNS(=O)(=O)CCl + hydrogen chloride (Cl) -> O=S(=O)(CCl)NCCCCl	addition of hydrogen chloride to the C=C bond	-14.6
C=CCNS(=O)(=O)CCl + bromine (BrBr) -> O=S(=O)(CCl)NCC(Br)CBr	addition of bromine to the C=C bond	-29.7
C=CCNS(=O)(=O)CCl + methane (C) -> ethylene (C=C) + CCNS(=O)(=O)CCl	exchange of groups with methane	4.4
C=CCNS(=O)(=O)CNC(C)=O + hydrogen bromide (Br) -> CC(=O)NCS(=O)(=O)NCCCBr	addition of hydrogen bromide to the C=C bond	-16.1
C=CCNS(=O)(=O)CNC(C)=O + hydrogen chloride (Cl) -> CC(=O)NCS(=O)(=O)NCC(C)Cl	addition of hydrogen chloride to the C=C bond	-18.8
C=CCNS(=O)(=O)CNC(C)=O + methane (C) -> ethylene (C=C) + CCNS(=O)(=O)CNC(C)=O	exchange of groups with methane	4.6
C=CCNS(=O)(=O)CNC(C)=O + water (O) -> CC(=O)NCS(=O)(=O)NCC(C)O	addition of water to the C=C bond	-13.7
C=CCNS(=O)(=O)CNC(C)=O + water (O) -> CC(=O)NCS(=O)(=O)NCCCO	addition of water to the C=C bond	-9.3
C=CCNS(=O)(=O)CNC(C)=O + chlorine (ClCl) -> C=CCNS(=O)(=O)C(Cl)NC(C)=O + hydrogen chloride (Cl)	chlorination of a saturated carbon	-24.8
C=CCNS(=O)(=O)CNC(C)=O + water (O) -> C=CCNS(=O)(=O)CN + acetic acid (CC(=O)O)	hydrolysis of the C(=O)-N bond	5.7
C=CCNS(=O)(=O)CNC(C)=O + hydrogen bromide (Br) -> CC(=O)NCS(=O)(=O)NCC(C)Br	addition of hydrogen bromide to the C=C bond	-20.0
C=CCNS(=O)(=O)CS + methane (C) -> propene (C=CC) + CNS(=O)(=O)CS	exchange of groups with methane	3.2
C=CCNS(=O)(=O)CS + hydrogen chloride (Cl) -> CC(Cl)CNS(=O)(=O)CS	addition of hydrogen chloride to the C=C bond	-19.3
C=CCNS(=O)(=O)CS + hydrogen bromide (Br) -> O=S(=O)(CS)NCCCBr	addition of hydrogen bromide to the C=C bond	-16.6
C=CCNS(=O)(=O)CS + bromine (BrBr) -> O=S(=O)(CS)NCC(Br)CBr	addition of bromine to the C=C bond	-29.8
C=CCNS(=O)(=O)CS + methane (C) -> ethylene (C=C) + CCNS(=O)(=O)CS	exchange of groups with methane	3.9
C=CCNS(=O)(=O)CS + hydrogen ([H][H]) -> CCCNS(=O)(=O)CS	hydrogenation of the C=C bond	-31.4
C=CCNS(=O)(=O)CS + 1,3-butadiene (C=CC=C) -> O=S(=O)(CS)NCC1CC=CCC1	Diels-Alder reaction with 1,3-butadiene	-40.9
C=CCNS(=O)(=O)CS + water (O) -> CC(O)CNS(=O)(=O)CS	addition of water to the C=C bond	-14.4